Conformers (calculated, isolated molecules, atoms numbered as in the SMILES, hydrogens last, from a machine-learned potential, ±0.004 eV)

CC[C@@H](O)CC1CC1

conformer  shape                                                                     energy above the lowest (eV)
1          C1-C2-C3-O4 59°; C2-C3-O4-H15 171°; C2-C3-C5-C6 179°; C3-C5-C6-C7 87°     0.000
2          C1-C2-C3-O4 170°; C2-C3-O4-H15 171°; C2-C3-C5-C6 180°; C3-C5-C6-C7 87°    0.025
3          C1-C2-C3-O4 173°; C2-C3-O4-H15 -56°; C2-C3-C5-C6 175°; C3-C5-C6-C7 -155°  0.056
4          C1-C2-C3-O4 57°; C2-C3-O4-H15 62°; C2-C3-C5-C6 174°; C3-C5-C6-C7 -87°     0.056
5          C1-C2-C3-O4 62°; C2-C3-O4-H15 -180°; C2-C3-C5-C6 67°; C3-C5-C6-C7 -163°   0.059

CC[C@@H](O)CN=[N+]=[N-]

conformer  shape                                                                     energy above the lowest (eV)
1          C1-C2-C3-O4 63°; C2-C3-O4-H15 175°; C2-C3-C5-N6 -178°; C3-C5-N6-N7 173°   0.000
2          C1-C2-C3-O4 175°; C2-C3-O4-H15 175°; C2-C3-C5-N6 -177°; C3-C5-N6-N7 178°  0.027
3          C1-C2-C3-O4 175°; C2-C3-O4-H15 67°; C2-C3-C5-N6 -61°; C3-C5-N6-N7 -173°   0.044
4          C1-C2-C3-O4 171°; C2-C3-O4-H15 169°; C2-C3-C5-N6 -176°; C3-C5-N6-N7 -86°  0.044
5          C1-C2-C3-O4 -180°; C2-C3-O4-H15 -42°; C2-C3-C5-N6 -52°; C3-C5-N6-N7 -79°  0.055

CC[C@@H](O)COC

conformer  shape                                                                                                     energy above the lowest (eV)
1          C1-C2-C3-O4 62°; C2-C3-O4-H14 169°; C2-C3-C5-O6 -177°; C3-C5-O6-C7 175°; hydrogen bond O4-H···O6 2.24 Å   0.000
2          C1-C2-C3-O4 -61°; C2-C3-O4-H14 171°; C2-C3-C5-O6 180°; C3-C5-O6-C7 175°; hydrogen bond O4-H···O6 2.26 Å   0.038
3          C1-C2-C3-O4 60°; C2-C3-O4-H14 77°; C2-C3-C5-O6 -66°; C3-C5-O6-C7 -176°; hydrogen bond O4-H···O6 2.27 Å    0.041
4          C1-C2-C3-O4 176°; C2-C3-O4-H14 74°; C2-C3-C5-O6 -60°; C3-C5-O6-C7 -177°                                   0.052
5          C1-C2-C3-O4 171°; C2-C3-O4-H14 160°; C2-C3-C5-O6 -172°; C3-C5-O6-C7 -82°; hydrogen bond O4-H···O6 2.20 Å  0.079

CC[C@@H](O)COC(C)=O

conformer  shape                                                                                                                      energy above the lowest (eV)
1          C1-C2-C3-O4 61°; C2-C3-O4-H16 176°; C2-C3-C5-O6 -179°; C3-C5-O6-C7 180°; C5-O6-C7-C8 -179°                                 0.000
2          C1-C2-C3-O4 61°; C2-C3-O4-H16 86°; C2-C3-C5-O6 -35°; C3-C5-O6-C7 -73°; C5-O6-C7-C8 -176°; hydrogen bond O4-H···O9 1.90 Å   0.010
3          C1-C2-C3-O4 174°; C2-C3-O4-H16 88°; C2-C3-C5-O6 -36°; C3-C5-O6-C7 -74°; C5-O6-C7-C8 -175°; hydrogen bond O4-H···O9 1.90 Å  0.011
4          C1-C2-C3-O4 -64°; C2-C3-O4-H16 160°; C2-C3-C5-O6 149°; C3-C5-O6-C7 77°; C5-O6-C7-C8 177°; hydrogen bond O4-H···O9 1.91 Å   0.022
5          C1-C2-C3-O4 163°; C2-C3-O4-H16 160°; C2-C3-C5-O6 149°; C3-C5-O6-C7 76°; C5-O6-C7-C8 176°; hydrogen bond O4-H···O9 1.91 Å   0.023

CC[C@@H](O)CS(C)(=O)=O

conformer  shape                                                                                                    energy above the lowest (eV)
1          C1-C2-C3-O4 59°; C2-C3-O4-H16 174°; C2-C3-C5-S6 172°; C3-C5-S6-C7 -74°; hydrogen bond O4-H···O9 1.99 Å   0.000
2          C1-C2-C3-O4 60°; C2-C3-O4-H16 178°; C2-C3-C5-S6 167°; C3-C5-S6-C7 167°; hydrogen bond O4-H···O9 2.04 Å   0.003
3          C1-C2-C3-O4 169°; C2-C3-O4-H16 175°; C2-C3-C5-S6 172°; C3-C5-S6-C7 -75°; hydrogen bond O4-H···O9 1.99 Å  0.021
4          C1-C2-C3-O4 174°; C2-C3-O4-H16 69°; C2-C3-C5-S6 -56°; C3-C5-S6-C7 -158°; hydrogen bond O4-H···O9 2.04 Å  0.057
5          C1-C2-C3-O4 63°; C2-C3-O4-H16 70°; C2-C3-C5-S6 -56°; C3-C5-S6-C7 -160°; hydrogen bond O4-H···O9 2.04 Å   0.066

CCC[C@@H](O)CC(=O)OC

conformer  shape                                                                                                                       energy above the lowest (eV)
1          C1-C2-C3-C4 179°; C2-C3-C4-O5 61°; C3-C4-O5-H19 -178°; C3-C4-C6-C7 179°; C4-C6-C7-O8 14°; hydrogen bond O5-H···O8 2.06 Å    0.000
2          C1-C2-C3-C4 60°; C2-C3-C4-O5 56°; C3-C4-O5-H19 -179°; C3-C4-C6-C7 178°; C4-C6-C7-O8 16°; hydrogen bond O5-H···O8 2.06 Å     0.013
3          C1-C2-C3-C4 175°; C2-C3-C4-O5 -61°; C3-C4-O5-H19 -177°; C3-C4-C6-C7 176°; C4-C6-C7-O8 18°; hydrogen bond O5-H···O8 2.07 Å   0.033
4          C1-C2-C3-C4 -58°; C2-C3-C4-O5 179°; C3-C4-O5-H19 -176°; C3-C4-C6-C7 -179°; C4-C6-C7-O8 11°; hydrogen bond O5-H···O8 2.07 Å  0.049
5          C1-C2-C3-C4 -173°; C2-C3-C4-O5 176°; C3-C4-O5-H19 71°; C3-C4-C6-C7 -61°; C4-C6-C7-O8 -31°; hydrogen bond O5-H···O8 2.08 Å   0.057